**Calculated bonds broken and formed (gas phase, 298.15 K, bond dissociation enthalpies in kcal/mol, ±0.6 kcal/mol)**

CC(C)COC(=O)OCOc1ccccc1 + O -> O=C(O)OCOc1ccccc1 + CC(C)CO; broken C-O in CC(C)COC(=O)OCOc1ccccc1 102.4, O-H in O 118.6; formed C-O in O=C(O)OCOc1ccccc1 111.5, O-H in CC(C)CO 104.5; ΔH 221.0 - 216.0 = 5.0 kcal/mol

OCc1cnc[nH]1 + C -> CCc1cnc[nH]1 + O; broken C-O in OCc1cnc[nH]1 80.7, C-H in C 104.7; formed C-C in CCc1cnc[nH]1 75.9, O-H in O 118.6; ΔH 185.4 - 194.5 = -9.1 kcal/mol

C#CCN(C)C(=O)CC1CC1 + ClCl -> C#CCN(C)C(=O)CCl + ClC1CC1; broken C-C in C#CCN(C)C(=O)CC1CC1 94.9, Cl-Cl in ClCl 57.8; formed C-Cl in C#CCN(C)C(=O)CCl 78.5, C-Cl in ClC1CC1 91.7; ΔH 152.7 - 170.2 = -17.5 kcal/mol